Heats of reaction (computed, gas phase, 298.15 K, machine-learned potential, ±0.7 kcal/mol):

reaction                                                                                    type                                             heat of reaction (kcal/mol)  ΔG (kcal/mol)  log10 K
O=C1NC(OC(F)(F)F)C1O + ClCl (chlorine) → O=C1NC(OC(F)(F)F)C1(O)Cl + Cl (hydrogen chloride)  chlorination of a saturated carbon               -29.9                        -29.1          21.3
O=C1NC(OC(F)(F)F)C1O → O=C1NC(OC(F)(F)F)C1=O + [H][H] (hydrogen)                            loss of hydrogen from the alcohol                23.1                         14.3           -10.5
O=C1NC(OC(F)(F)F)C1O + ClCl (chlorine) → O=C1NC(Cl)(OC(F)(F)F)C1O + Cl (hydrogen chloride)  chlorination of a saturated carbon               -27.4                        -26.3          19.3
O=C1NC(OC(F)(F)F)C1O → O=C1C=C(OC(F)(F)F)N1 + O (water)                                     loss of water                                    23.8                         12.7           -9.3
O=C1NC(S)C1C1CCC1 + [H][H] (hydrogen) → CCC(C)C1C(=O)NC1S                                   opening of the four-membered ring with hydrogen  -34.9                        -27.7          20.3
O=C1NC(S)C1C1CCC1 + [H][H] (hydrogen) → CCCCC1C(=O)NC1S                                     opening of the four-membered ring with hydrogen  -33.2                        -26.2          19.2
O=C1NC(S)C1C1CCC1 + ClCl (chlorine) → O=C1NC(S)C1(Cl)C1CCC1 + Cl (hydrogen chloride)        chlorination of a saturated carbon               -29.2                        -28.2          20.6
O=C1NC(S)C1C1CCC1 + ClCl (chlorine) → O=C1NC(S)(Cl)C1C1CCC1 + Cl (hydrogen chloride)        chlorination of a saturated carbon               -28.8                        -27.7          20.3